Conformers, computed (gas phase, atoms numbered as in the SMILES, hydrogens last, from a machine-learned potential, ±0.4 kJ/mol):

O=C(COC(=O)[C@@H]1CCCS1)Oc1cccc2c1CCC2:

| conformer | shape | energy above the lowest (kJ/mol) |
| --- | --- | --- |
| 1 | O1-C2-C3-O4 -10°; C2-C3-O4-C5 -74°; C3-O4-C5-O6 0°; O4-C5-C7-C8 -167°; O1-C2-O12-C13 -1° | 0.00 |
| 2 | O1-C2-C3-O4 -166°; C2-C3-O4-C5 66°; C3-O4-C5-O6 4°; O4-C5-C7-C8 -164°; O1-C2-O12-C13 5° | 0.53 |
| 3 | O1-C2-C3-O4 9°; C2-C3-O4-C5 69°; C3-O4-C5-O6 7°; O4-C5-C7-C8 46°; O1-C2-O12-C13 -5° | 1.30 |
| 4 | O1-C2-C3-O4 -8°; C2-C3-O4-C5 -74°; C3-O4-C5-O6 -2°; O4-C5-C7-C8 -163°; O1-C2-O12-C13 -2° | 1.76 |
| 5 | O1-C2-C3-O4 -171°; C2-C3-O4-C5 69°; C3-O4-C5-O6 5°; O4-C5-C7-C8 -164°; O1-C2-O12-C13 5° | 3.13 |

C[C@@]12C[C@@H]([C@@H](Nc3cc(F)cc4nn[nH]c34)B(O)O)[C@@H]1CCN2:

| conformer | shape | energy above the lowest (kJ/mol) |
| --- | --- | --- |
| 1 | C3-C4-C5-N6 170°; C4-C5-N6-C7 -163°; C5-N6-C7-C8 -11°; C4-C5-B17-O18 85°; C5-B17-O18-H35 -178° | 0.00 |
| 2 | C3-C4-C5-N6 53°; C4-C5-N6-C7 -168°; C5-N6-C7-C8 13°; C4-C5-B17-O18 -95°; C5-B17-O18-H35 178° | 14.61 |
| 3 | C3-C4-C5-N6 167°; C4-C5-N6-C7 -163°; C5-N6-C7-C8 -115°; C4-C5-B17-O18 94°; C5-B17-O18-H35 3° | 15.80 |
| 4 | C3-C4-C5-N6 169°; C4-C5-N6-C7 -177°; C5-N6-C7-C8 14°; C4-C5-B17-O18 -80°; C5-B17-O18-H35 -180° | 18.75 |
| 5 | C3-C4-C5-N6 49°; C4-C5-N6-C7 -160°; C5-N6-C7-C8 9°; C4-C5-B17-O18 35°; C5-B17-O18-H35 -2° | 26.59 |

C[C@@]12C[C@@H]([C@H](Nc3cc(F)cc4nn[nH]c34)B(O)O)[C@@H]1CCN2:

| conformer | shape | energy above the lowest (kJ/mol) |
| --- | --- | --- |
| 1 | C3-C4-C5-N6 -68°; C4-C5-N6-C7 156°; C5-N6-C7-C8 -161°; C4-C5-B17-O18 85°; C5-B17-O18-H35 8°; hydrogen bond N15-H···O19 2.19 Å | 0.00 |
| 2 | C3-C4-C5-N6 60°; C4-C5-N6-C7 102°; C5-N6-C7-C8 -13°; C4-C5-B17-O18 120°; C5-B17-O18-H35 -179°; hydrogen bond N6-H···O18 2.17 Å | 14.64 |
| 3 | C3-C4-C5-N6 176°; C4-C5-N6-C7 62°; C5-N6-C7-C8 19°; C4-C5-B17-O18 96°; C5-B17-O18-H35 179° | 18.98 |
| 4 | C3-C4-C5-N6 175°; C4-C5-N6-C7 176°; C5-N6-C7-C8 -17°; C4-C5-B17-O18 -93°; C5-B17-O18-H35 180° | 20.74 |

Cc1ncccc1O[C@@H]1C[C@@](/C=N/O)(N(C)C)C[C@H]1C:

| conformer | shape | energy above the lowest (kJ/mol) |
| --- | --- | --- |
| 1 | C6-C7-O8-C9 2°; C7-O8-C9-C10 -73°; C10-C11-C12-N13 5°; C12-N13-O14-H31 179°; C10-C11-N15-C16 -65° | 0.00 |
| 2 | C6-C7-O8-C9 2°; C7-O8-C9-C10 -171°; C10-C11-C12-N13 33°; C12-N13-O14-H31 177°; C10-C11-N15-C16 180° | 6.12 |
| 3 | C6-C7-O8-C9 -12°; C7-O8-C9-C10 -142°; C10-C11-C12-N13 -130°; C12-N13-O14-H31 -179°; C10-C11-N15-C16 170° | 10.11 |
| 4 | C6-C7-O8-C9 104°; C7-O8-C9-C10 -72°; C10-C11-C12-N13 -111°; C12-N13-O14-H31 180°; C10-C11-N15-C16 178° | 11.05 |
| 5 | C6-C7-O8-C9 105°; C7-O8-C9-C10 -68°; C10-C11-C12-N13 4°; C12-N13-O14-H31 179°; C10-C11-N15-C16 -66° | 11.61 |

CO/C(Cc1ccc(Cl)cc1)=N/CCC(C)=O:

| conformer | shape | energy above the lowest (kJ/mol) |
| --- | --- | --- |
| 1 | C1-O2-C3-C4 -179°; O2-C3-C4-C5 110°; C3-C4-C5-C6 -58°; C3-N12-C13-C14 102°; N12-C13-C14-C15 -169° | 0.00 |
| 2 | C1-O2-C3-C4 179°; O2-C3-C4-C5 -105°; C3-C4-C5-C6 48°; C3-N12-C13-C14 122°; N12-C13-C14-C15 -72° | 0.79 |
| 3 | C1-O2-C3-C4 -176°; O2-C3-C4-C5 101°; C3-C4-C5-C6 148°; C3-N12-C13-C14 132°; N12-C13-C14-C15 -70° | 6.33 |
| 4 | C1-O2-C3-C4 -177°; O2-C3-C4-C5 108°; C3-C4-C5-C6 -46°; C3-N12-C13-C14 105°; N12-C13-C14-C15 49° | 6.51 |
| 5 | C1-O2-C3-C4 -177°; O2-C3-C4-C5 93°; C3-C4-C5-C6 115°; C3-N12-C13-C14 179°; N12-C13-C14-C15 179° | 7.73 |

CC(C)(C)c1n[nH]c(OC(F)(F)F)n1:

| conformer | shape | energy above the lowest (kJ/mol) |
| --- | --- | --- |
| 1 | C1-C2-C5-N6 0°; N7-C8-O9-C10 180°; C8-O9-C10-F11 -61° | 0.00 |
| 2 | C1-C2-C5-N6 60°; N7-C8-O9-C10 -180°; C8-O9-C10-F11 180° | 5.48 |
| 3 | C1-C2-C5-N6 -180°; N7-C8-O9-C10 0°; C8-O9-C10-F11 -60° | 13.91 |